Calculated enthalpies of homolysis (gas phase, 298.15 K, some bonds left out, ±0.5 kcal/mol)

[N-]=[N+]=NC1CCCC1:

| bond | radicals formed | enthalpy of homolysis (kcal/mol) |
| --- | --- | --- |
| C-N | [N]=[N+]=[N-] + [CH]1CCCC1 | 71.1 |
| C-H | [N-]=[N+]=N[C]1CCCC1 + [H] (hydrogen atom) | 88.6 |
| C-H | [N-]=[N+]=NC1[CH]CCC1 + [H] (hydrogen atom) | 96.9 |
| C-H | [N-]=[N+]=NC1C[CH]CC1 + [H] (hydrogen atom) | 96.7 |

[N-]=[N+]=NC1CCCC1CN:

| bond | radicals formed | enthalpy of homolysis (kcal/mol) |
| --- | --- | --- |
| C-N | [N]=[N+]=[N-] + NCC1[CH]CCC1 | 72.3 |
| C-C | [N-]=[N+]=NC1[CH]CCC1 + [CH2]N | 80.3 |
| C-N | [CH2]C1CCCC1N=[N+]=[N-] + [NH2] (amino radical) | 86.8 |
| C-H | [N-]=[N+]=N[C]1CCCC1CN + [H] (hydrogen atom) | 89.5 |
| C-H | [N-]=[N+]=NC1[CH]CCC1CN + [H] (hydrogen atom) | 98.7 |
| C-H | [N-]=[N+]=NC1C[CH]CC1CN + [H] (hydrogen atom) | 97.3 |
| C-H | [N-]=[N+]=NC1CC[CH]C1CN + [H] (hydrogen atom) | 97.4 |
| C-H | [N-]=[N+]=NC1CCC[C]1CN + [H] (hydrogen atom) | 95.7 |
| C-H | [N-]=[N+]=NC1CCCC1[CH]N + [H] (hydrogen atom) | 91.8 |
| N-H | [N-]=[N+]=NC1CCCC1C[NH] + [H] (hydrogen atom) | 100.0 |

[N-]=[N+]=NC1CCCC1Cc1ccccc1:

| bond | radicals formed | enthalpy of homolysis (kcal/mol) |
| --- | --- | --- |
| C-N | [N]=[N+]=[N-] + [CH]1CCCC1Cc1ccccc1 | 72.6 |
| C-C | [N-]=[N+]=NC1[CH]CCC1 + [CH2]c1ccccc1 (benzyl radical) | 75.8 |
| C-C | [CH2]C1CCCC1N=[N+]=[N-] + [c]1ccccc1 (phenyl radical) | 104.2 |
| C-H | [N-]=[N+]=N[C]1CCCC1Cc1ccccc1 + [H] (hydrogen atom) | 89.0 |
| C-H | [N-]=[N+]=NC1[CH]CCC1Cc1ccccc1 + [H] (hydrogen atom) | 97.7 |
| C-H | [N-]=[N+]=NC1C[CH]CC1Cc1ccccc1 + [H] (hydrogen atom) | 96.8 |
| C-H | [N-]=[N+]=NC1CC[CH]C1Cc1ccccc1 + [H] (hydrogen atom) | 97.6 |
| C-H | [N-]=[N+]=NC1CCC[C]1Cc1ccccc1 + [H] (hydrogen atom) | 96.0 |
| C-H | [N-]=[N+]=NC1CCCC1[CH]c1ccccc1 + [H] (hydrogen atom) | 88.3 |
| C-H | [N-]=[N+]=NC1CCCC1Cc1[c]cccc1 + [H] (hydrogen atom) | 113.0 |
| C-H | [N-]=[N+]=NC1CCCC1Cc1c[c]ccc1 + [H] (hydrogen atom) | 112.5 |
| C-H | [N-]=[N+]=NC1CCCC1Cc1cc[c]cc1 + [H] (hydrogen atom) | 112.9 |

[N-]=[N+]=NC1CCCC1[N+](=O)[O-]:

| bond | radicals formed | enthalpy of homolysis (kcal/mol) |
| --- | --- | --- |
| C-N | [N]=[N+]=[N-] + O=[N+]([O-])C1[CH]CCC1 | 68.8 |
| C-H | [N-]=[N+]=N[C]1CCCC1[N+](=O)[O-] + [H] (hydrogen atom) | 87.2 |
| C-H | [N-]=[N+]=NC1[CH]CCC1[N+](=O)[O-] + [H] (hydrogen atom) | 98.9 |
| C-H | [N-]=[N+]=NC1C[CH]CC1[N+](=O)[O-] + [H] (hydrogen atom) | 98.3 |
| C-H | [N-]=[N+]=NC1CC[CH]C1[N+](=O)[O-] + [H] (hydrogen atom) | 98.1 |
| C-H | [N-]=[N+]=NC1CCC[C]1[N+](=O)[O-] + [H] (hydrogen atom) | 92.6 |
| C-N | [N-]=[N+]=NC1[CH]CCC1 + O=[N+][O-] | 58.5 |

c1ccc(C2CCCC2C2CC2)cc1:

| bond | radicals formed | enthalpy of homolysis (kcal/mol) |
| --- | --- | --- |
| C-C | [c]1ccccc1 (phenyl radical) + [CH]1CCCC1C1CC1 | 100.3 |
| C-C | [CH]1CCCC1c1ccccc1 + [CH]1CC1 | 96.0 |
| C-H | [c]1ccc(C2CCCC2C2CC2)cc1 + [H] (hydrogen atom) | 112.9 |
| C-H | [c]1cccc(C2CCCC2C2CC2)c1 + [H] (hydrogen atom) | 112.3 |
| C-H | [c]1ccccc1C1CCCC1C1CC1 + [H] (hydrogen atom) | 112.5 |
| C-H | c1ccc([C]2CCCC2C2CC2)cc1 + [H] (hydrogen atom) | 85.2 |
| C-H | [CH]1CCC(C2CC2)C1c1ccccc1 + [H] (hydrogen atom) | 97.4 |
| C-H | [CH]1CC(c2ccccc2)C(C2CC2)C1 + [H] (hydrogen atom) | 96.1 |
| C-H | [CH]1CCC(c2ccccc2)C1C1CC1 + [H] (hydrogen atom) | 96.4 |
| C-H | c1ccc(C2CCC[C]2C2CC2)cc1 + [H] (hydrogen atom) | 93.1 |
| C-H | c1ccc(C2CCCC2[C]2CC2)cc1 + [H] (hydrogen atom) | 106.4 |
| C-H | [CH]1CC1C1CCCC1c1ccccc1 + [H] (hydrogen atom) | 108.7 |

BrC1CCCCC1C1CC1:

| bond | radicals formed | enthalpy of homolysis (kcal/mol) |
| --- | --- | --- |
| C-Br | [Br] (bromine atom) + [CH]1CCCCC1C1CC1 | 72.3 |
| C-C | BrC1[CH]CCCC1 + [CH]1CC1 | 95.1 |
| C-H | Br[C]1CCCCC1C1CC1 + [H] (hydrogen atom) | 98.2 |
| C-H | BrC1[CH]CCCC1C1CC1 + [H] (hydrogen atom) | 96.1 |
| C-H | BrC1C[CH]CCC1C1CC1 + [H] (hydrogen atom) | 99.5 |
| C-H | BrC1CC[CH]CC1C1CC1 + [H] (hydrogen atom) | 98.8 |
| C-H | BrC1CCC[CH]C1C1CC1 + [H] (hydrogen atom) | 99.7 |
| C-H | BrC1CCCC[C]1C1CC1 + [H] (hydrogen atom) | 91.4 |
| C-H | BrC1CCCCC1[C]1CC1 + [H] (hydrogen atom) | 107.0 |
| C-H | BrC1CCCCC1C1[CH]C1 + [H] (hydrogen atom) | 108.8 |

BrC1CCCCC1Cc1ccccc1:

| bond | radicals formed | enthalpy of homolysis (kcal/mol) |
| --- | --- | --- |
| C-Br | [Br] (bromine atom) + [CH]1CCCCC1Cc1ccccc1 | 73.1 |
| C-C | BrC1[CH]CCCC1 + [CH2]c1ccccc1 (benzyl radical) | 75.0 |
| C-C | [CH2]C1CCCCC1Br + [c]1ccccc1 (phenyl radical) | 104.6 |
| C-H | Br[C]1CCCCC1Cc1ccccc1 + [H] (hydrogen atom) | 98.7 |
| C-H | BrC1[CH]CCCC1Cc1ccccc1 + [H] (hydrogen atom) | 96.2 |
| C-H | BrC1C[CH]CCC1Cc1ccccc1 + [H] (hydrogen atom) | 99.4 |
| C-H | BrC1CC[CH]CC1Cc1ccccc1 + [H] (hydrogen atom) | 98.8 |
| C-H | BrC1CCC[CH]C1Cc1ccccc1 + [H] (hydrogen atom) | 99.7 |
| C-H | BrC1CCCCC1[CH]c1ccccc1 + [H] (hydrogen atom) | 89.6 |
| C-H | BrC1CCCCC1Cc1[c]cccc1 + [H] (hydrogen atom) | 112.7 |
| C-H | BrC1CCCCC1Cc1c[c]ccc1 + [H] (hydrogen atom) | 112.4 |
| C-H | BrC1CCCCC1Cc1cc[c]cc1 + [H] (hydrogen atom) | 112.9 |

C#CC1CCCCC1Br:

| bond | radicals formed | enthalpy of homolysis (kcal/mol) |
| --- | --- | --- |
| C-C | [C]#C + BrC1[CH]CCCC1 | 120.3 |
| C-Br | C#CC1[CH]CCCC1 + [Br] (bromine atom) | 71.9 |
| C-H | [C]#CC1CCCCC1Br + [H] (hydrogen atom) | 133.2 |
| C-H | C#C[C]1CCCCC1Br + [H] (hydrogen atom) | 85.7 |
| C-H | C#CC1[CH]CCCC1Br + [H] (hydrogen atom) | 100.3 |
| C-H | C#CC1C[CH]CCC1Br + [H] (hydrogen atom) | 99.4 |
| C-H | C#CC1CC[CH]CC1Br + [H] (hydrogen atom) | 99.5 |
| C-H | C#CC1CCC[CH]C1Br + [H] (hydrogen atom) | 96.4 |
| C-H | C#CC1CCCC[C]1Br + [H] (hydrogen atom) | 98.2 |